One bond to hydrogen stretched or pressed, computed positions (nm) and forces (kJ/mol/nm, ±9). Atoms in the order of the SMILES, hydrogens last

| molecule | bond | relaxed length (nm) | length (nm) | force on H, away from its neighbour (kJ/mol/nm) | energy above the relaxed shape (kJ/mol) |
| --- | --- | --- | --- | --- | --- |
| CS(=O)(=O)[C@H](Cl)CCc1ccc(Cl)cc1 | C15–H27 | 0.1083 | 0.1408 | -4557 | 100.0 |
| CO[C@H]1CC[C@@H](B(O)O)C1=O | O9–H22 | 0.0961 | 0.1248 | -5717 | 113.7 |

## CS(=O)(=O)[C@H](Cl)CCc1ccc(Cl)cc1

| atom | x (nm) | y (nm) | z (nm) | Fx (kJ/mol/nm) | Fy (kJ/mol/nm) | Fz (kJ/mol/nm) |
| --- | --- | --- | --- | --- | --- | --- |
| C1 | -0.2144 | 0.0056 | -0.3220 | -6 | -11 | -24 |
| S2 | -0.0510 | 0.0621 | -0.2878 | 9 | -11 | 10 |
| O3 | 0.0401 | -0.0460 | -0.3124 | -3 | 13 | -4 |
| O4 | -0.0318 | 0.1888 | -0.3513 | -2 | -4 | -1 |
| C5 | -0.0482 | 0.0857 | -0.1092 | 19 | -4 | 3 |
| Cl6 | -0.1786 | 0.1957 | -0.0596 | -13 | 12 | 8 |
| C7 | 0.0886 | 0.1379 | -0.0692 | -20 | 8 | 0 |
| C8 | 0.1056 | 0.1479 | 0.0826 | 25 | 34 | -7 |
| C9 | 0.0817 | 0.0167 | 0.1522 | 293 | 151 | -237 |
| C10 | -0.0326 | -0.0038 | 0.2292 | 6 | -108 | 45 |
| C11 | -0.0571 | -0.1261 | 0.2908 | -5 | 3 | -4 |
| C12 | 0.0340 | -0.2294 | 0.2741 | -66 | 85 | 4 |
| Cl13 | 0.0046 | -0.3822 | 0.3498 | 17 | 7 | -12 |
| C14 | 0.1487 | -0.2119 | 0.1976 | 351 | -63 | -182 |
| C15 | 0.1716 | -0.0890 | 0.1373 | 3205 | 464 | -2111 |
| H16 | -0.2856 | 0.0841 | -0.2991 | -5 | 4 | 0 |
| H17 | -0.2336 | -0.0846 | -0.2646 | 1 | 3 | -2 |
| H18 | -0.2145 | -0.0168 | -0.4286 | 0 | 0 | 20 |
| H19 | -0.0688 | -0.0116 | -0.0645 | -1 | 3 | -9 |
| H20 | 0.1040 | 0.2352 | -0.1159 | 1 | -7 | 8 |
| H21 | 0.1624 | 0.0688 | -0.1104 | 6 | -12 | 4 |
| H22 | 0.0374 | 0.2231 | 0.1219 | -22 | 10 | 6 |
| H23 | 0.2070 | 0.1828 | 0.1027 | -18 | -30 | -2 |
| H24 | -0.1036 | 0.0770 | 0.2415 | 22 | 0 | -17 |
| H25 | -0.1456 | -0.1414 | 0.3508 | 0 | -3 | -2 |
| H26 | 0.2186 | -0.2935 | 0.1861 | -27 | 13 | 12 |
| H27 | 0.2880 | -0.0713 | 0.0601 | -3772 | -561 | 2495 |

## CO[C@H]1CC[C@@H](B(O)O)C1=O

| atom | x (nm) | y (nm) | z (nm) | Fx (kJ/mol/nm) | Fy (kJ/mol/nm) | Fz (kJ/mol/nm) |
| --- | --- | --- | --- | --- | --- | --- |
| C1 | 0.0956 | -0.1211 | 0.2259 | 12 | 4 | 28 |
| O2 | 0.1176 | -0.1945 | 0.1069 | 1 | -2 | -16 |
| C3 | 0.0582 | -0.1401 | -0.0071 | 17 | -7 | -24 |
| C4 | -0.0939 | -0.1249 | -0.0117 | -12 | -9 | 32 |
| C5 | -0.1152 | -0.0376 | -0.1358 | -10 | 0 | -9 |
| C6 | -0.0023 | 0.0664 | -0.1273 | -57 | 1 | -46 |
| B7 | -0.0389 | 0.2058 | -0.0594 | -77 | 440 | 197 |
| O8 | 0.0565 | 0.2838 | -0.0032 | 138 | -13 | 25 |
| O9 | -0.1685 | 0.2468 | -0.0611 | -924 | 4706 | 2188 |
| C10 | 0.1065 | -0.0007 | -0.0471 | 48 | 22 | 32 |
| O11 | 0.2116 | 0.0499 | -0.0139 | -38 | -32 | -13 |
| H12 | -0.0090 | -0.1249 | 0.2568 | -10 | 2 | -1 |
| H13 | 0.1564 | -0.1685 | 0.3024 | -1 | 4 | -10 |
| H14 | 0.1270 | -0.0171 | 0.2154 | -5 | -2 | -1 |
| H15 | 0.0877 | -0.2059 | -0.0897 | 0 | 0 | 6 |
| H16 | -0.1291 | -0.0717 | 0.0770 | -2 | 1 | -6 |
| H17 | -0.1449 | -0.2208 | -0.0165 | -1 | -1 | -4 |
| H18 | -0.2135 | 0.0086 | -0.1380 | 3 | -8 | 0 |
| H19 | -0.1044 | -0.0985 | -0.2257 | -4 | -4 | -3 |
| H20 | 0.0390 | 0.0935 | -0.2250 | -6 | 2 | 16 |
| H21 | 0.1421 | 0.2388 | -0.0030 | 10 | 14 | 3 |
| H22 | -0.1819 | 0.3588 | -0.0076 | 918 | -5119 | -2395 |